Conformers (calculated, isolated molecules, atoms numbered as in the SMILES, hydrogens last, from a machine-learned potential, ±0.4 kJ/mol):

**O=C(C[C@@]1(O)CNCOC1)[C@@H]1CNC[C@H]2SCO[C@@H]21**

conformer,shape,ΔE (kJ/mol)
1,O1-C2-C3-C4 27°; C2-C3-C4-O5 -64°; C3-C4-O5-H22 53°; O1-C2-C11-C12 23°; hydrogen bond O5-H···O1 2.04 Å,0.0
2,O1-C2-C3-C4 62°; C2-C3-C4-O5 46°; C3-C4-O5-H22 43°; O1-C2-C11-C12 12°; hydrogen bond O5-H···O18 1.92 Å,6.3
3,O1-C2-C3-C4 -79°; C2-C3-C4-O5 -49°; C3-C4-O5-H22 175°; O1-C2-C11-C12 24°; C3 on C4 axial; O5 on C4 equatorial; C2 on C11 axial; S16 on C15 equatorial; O18 on C19 equatorial,7.2
4,O1-C2-C3-C4 -84°; C2-C3-C4-O5 -53°; C3-C4-O5-H22 -156°; O1-C2-C11-C12 30°; hydrogen bond O5-H···O9 2.26 Å,10.7
5,O1-C2-C3-C4 16°; C2-C3-C4-O5 175°; C3-C4-O5-H22 -153°; O1-C2-C11-C12 35°; hydrogen bond O5-H···O9 2.21 Å,12.2

**C[Si](C)(C)Nc1c(O)cc(S(C)(=O)=O)nc1/C=N\O**

conformer,shape,ΔE (kJ/mol)
1,C1-Si2-N5-C6 174°; Si2-N5-C6-C7 92°; C6-C7-O8-H30 4°; C9-C10-S11-C12 135°; N15-C16-C17-N18 132°; hydrogen bond N5-H···O19 1.98 Å,0.0
2,C1-Si2-N5-C6 -4°; Si2-N5-C6-C7 83°; C6-C7-O8-H30 8°; C9-C10-S11-C12 132°; N15-C16-C17-N18 134°; hydrogen bond N5-H···O19 1.95 Å,4.1
3,C1-Si2-N5-C6 60°; Si2-N5-C6-C7 93°; C6-C7-O8-H30 3°; C9-C10-S11-C12 125°; N15-C16-C17-N18 -2°; hydrogen bond O19-H···N15 1.74 Å,6.7
4,C1-Si2-N5-C6 95°; Si2-N5-C6-C7 -87°; C6-C7-O8-H30 -7°; C9-C10-S11-C12 125°; N15-C16-C17-N18 -5°; hydrogen bond O19-H···N15 1.75 Å,8.5

**CP(C)c1ccnc(OC(F)(F)F)n1**

conformer,shape,ΔE (kJ/mol)
1,C1-P2-C4-C5 37°; N7-C8-O9-C10 -1°; C8-O9-C10-F11 62°,0.0
2,C1-P2-C4-C5 130°; N7-C8-O9-C10 -179°; C8-O9-C10-F11 61°,0.3
3,C1-P2-C4-C5 122°; N7-C8-O9-C10 -180°; C8-O9-C10-F11 -180°,0.5

**CN(C)c1nc(OC(F)(F)F)c[nH]1**

conformer,shape,ΔE (kJ/mol)
1,C1-N2-C4-N5 -156°; N5-C6-O7-C8 61°; C6-O7-C8-F9 166°,0.0
2,C1-N2-C4-N5 20°; N5-C6-O7-C8 177°; C6-O7-C8-F9 61°,0.5

**C=C[C@@H](OC#N)[C@@H]1CO1**

conformer,shape,ΔE (kJ/mol)
1,C1-C2-C3-O4 109°; C2-C3-O4-C5 -67°; C2-C3-C7-C8 36°,0.0
2,C1-C2-C3-O4 2°; C2-C3-O4-C5 -169°; C2-C3-C7-C8 148°,0.6
3,C1-C2-C3-O4 120°; C2-C3-O4-C5 -170°; C2-C3-C7-C8 36°,3.4
4,C1-C2-C3-O4 -134°; C2-C3-O4-C5 63°; C2-C3-C7-C8 150°,4.8
5,C1-C2-C3-O4 115°; C2-C3-O4-C5 57°; C2-C3-C7-C8 39°,6.8

**C=C[C@@H](OC#N)[C@H]1CO1**

conformer,shape,ΔE (kJ/mol)
1,C1-C2-C3-O4 112°; C2-C3-O4-C5 -67°; C2-C3-C7-C8 92°,0.0
2,C1-C2-C3-O4 8°; C2-C3-O4-C5 70°; C2-C3-C7-C8 -30°,1.9
3,C1-C2-C3-O4 117°; C2-C3-O4-C5 60°; C2-C3-C7-C8 93°,2.3
4,C1-C2-C3-O4 -129°; C2-C3-O4-C5 61°; C2-C3-C7-C8 92°,3.7
5,C1-C2-C3-O4 3°; C2-C3-O4-C5 72°; C2-C3-C7-C8 90°,4.6